# Conformers, computed (isolated molecules, atoms numbered as in the SMILES, hydrogens last, machine-learned potential, ±0.4 kJ/mol)

## O=C(O)CNC(=O)NCc1ccccc1

conformer: shape | energy above the lowest (kJ/mol)
- 1: O1-C2-O3-H16 -179°; O1-C2-C4-N5 -121°; C2-C4-N5-C6 -74°; C4-N5-C6-O7 0°; N5-C6-N8-C9 16°; hydrogen bond O3-H···O7 1.73 Å | 0.0
- 2: O1-C2-O3-H16 -179°; O1-C2-C4-N5 -121°; C2-C4-N5-C6 -75°; C4-N5-C6-O7 1°; N5-C6-N8-C9 174°; hydrogen bond O3-H···O7 1.75 Å | 1.3
- 3: O1-C2-O3-H16 179°; O1-C2-C4-N5 123°; C2-C4-N5-C6 81°; C4-N5-C6-O7 -13°; N5-C6-N8-C9 14°; hydrogen bond O3-H···O7 1.73 Å | 1.6
- 4: O1-C2-O3-H16 -1°; O1-C2-C4-N5 8°; C2-C4-N5-C6 82°; C4-N5-C6-O7 14°; N5-C6-N8-C9 -169° | 2.3
- 5: O1-C2-O3-H16 -179°; O1-C2-C4-N5 -122°; C2-C4-N5-C6 -80°; C4-N5-C6-O7 11°; N5-C6-N8-C9 -163°; hydrogen bond O3-H···O7 1.73 Å | 2.8

## O=C(O)CNC(=O)NF

- 1: O1-C2-O3-H10 1°; O1-C2-C4-N5 6°; C2-C4-N5-C6 -159°; C4-N5-C6-O7 -9°; N5-C6-N8-F9 169° | 0.0
- 2: O1-C2-O3-H10 0°; O1-C2-C4-N5 9°; C2-C4-N5-C6 89°; C4-N5-C6-O7 11°; N5-C6-N8-F9 -171° | 2.7
- 3: O1-C2-O3-H10 0°; O1-C2-C4-N5 10°; C2-C4-N5-C6 98°; C4-N5-C6-O7 171°; N5-C6-N8-F9 -49° | 3.8
- 4: O1-C2-O3-H10 1°; O1-C2-C4-N5 -168°; C2-C4-N5-C6 97°; C4-N5-C6-O7 168°; N5-C6-N8-F9 -47° | 7.5
- 5: O1-C2-O3-H10 -180°; O1-C2-C4-N5 -120°; C2-C4-N5-C6 -77°; C4-N5-C6-O7 4°; N5-C6-N8-F9 178°; hydrogen bond O3-H···O7 1.82 Å | 9.4